Computed bonds broken and formed (isolated molecules, 298.15 K, bond dissociation enthalpies in kJ/mol, from a machine-learned potential, ±2 kJ/mol)

CSc1ccnc(N(C)C)c1 + N -> CN(C)c1cc(N)ccn1 + CS
Broken: C-S in CSc1ccnc(N(C)C)c1 363, N-H in N 449
Formed: C-N in CN(C)c1cc(N)ccn1 442, S-H in CS 360
ΔH = 812 - 802 = 10 kJ/mol

CNS(=O)(=O)CNC(C)=O + ClCl -> Cl + CNS(=O)(=O)CNC(=O)CCl
Broken: H-C in CNS(=O)(=O)CNC(C)=O 412, Cl-Cl in ClCl 242
Formed: H-Cl in Cl 431, C-Cl in CNS(=O)(=O)CNC(=O)CCl 331
ΔH = 654 - 762 = -108 kJ/mol